Conformers (computed, gas phase, atoms numbered as in the SMILES, hydrogens last, ±0.4 kJ/mol):

C[C@H](CCSc1cnns1)[C@H]1CO[C@]2(F)CNC[C@H]2C1:

conformer,shape,ΔE (kJ/mol)
1,C1-C2-C3-C4 -178°; C2-C3-C4-S5 -54°; C3-C4-S5-C6 -62°; C4-S5-C6-C7 143°; C1-C2-C11-C12 -62°; C2 on C11 equatorial; F15 on C14 axial; C16 on C14 equatorial; C18 on C19 equatorial,0.00
2,C1-C2-C3-C4 59°; C2-C3-C4-S5 59°; C3-C4-S5-C6 63°; C4-S5-C6-C7 -139°; C1-C2-C11-C12 -74°; C2 on C11 equatorial; F15 on C14 axial; C16 on C14 equatorial; C18 on C19 equatorial,0.63
3,C1-C2-C3-C4 178°; C2-C3-C4-S5 -172°; C3-C4-S5-C6 67°; C4-S5-C6-C7 -152°; C1-C2-C11-C12 -63°; C2 on C11 equatorial; F15 on C14 axial; C16 on C14 equatorial; C18 on C19 equatorial,1.27
4,C1-C2-C3-C4 62°; C2-C3-C4-S5 177°; C3-C4-S5-C6 -67°; C4-S5-C6-C7 148°; C1-C2-C11-C12 -72°; C2 on C11 equatorial; F15 on C14 axial; C16 on C14 equatorial; C18 on C19 equatorial,1.35
5,C1-C2-C3-C4 179°; C2-C3-C4-S5 -172°; C3-C4-S5-C6 74°; C4-S5-C6-C7 8°; C1-C2-C11-C12 -62°; C2 on C11 equatorial; F15 on C14 axial; C16 on C14 equatorial; C18 on C19 equatorial,2.85

C[C@H](CCSc1cnns1)[C@H]1CO[C@@]2(F)CNC[C@H]2C1:

conformer,shape,ΔE (kJ/mol)
1,C1-C2-C3-C4 175°; C2-C3-C4-S5 -63°; C3-C4-S5-C6 90°; C4-S5-C6-C7 -117°; C1-C2-C11-C12 -61°,0.00
2,C1-C2-C3-C4 168°; C2-C3-C4-S5 -65°; C3-C4-S5-C6 89°; C4-S5-C6-C7 -135°; C1-C2-C11-C12 -79°,3.29
3,C1-C2-C3-C4 69°; C2-C3-C4-S5 -178°; C3-C4-S5-C6 74°; C4-S5-C6-C7 7°; C1-C2-C11-C12 -179°,5.01
4,C1-C2-C3-C4 63°; C2-C3-C4-S5 179°; C3-C4-S5-C6 66°; C4-S5-C6-C7 46°; C1-C2-C11-C12 -72°,6.68
5,C1-C2-C3-C4 67°; C2-C3-C4-S5 68°; C3-C4-S5-C6 -90°; C4-S5-C6-C7 132°; C1-C2-C11-C12 59°,7.01

C[C@H](CCSc1cnns1)[C@H]1CO[C@@]2(F)CNC[C@@H]2C1:

conformer,shape,ΔE (kJ/mol)
1,C1-C2-C3-C4 152°; C2-C3-C4-S5 -63°; C3-C4-S5-C6 -70°; C4-S5-C6-C7 -16°; C1-C2-C11-C12 158°; C2 on C11 axial; F15 on C14 axial; C16 on C14 equatorial; C18 on C19 equatorial,0.00
2,C1-C2-C3-C4 69°; C2-C3-C4-S5 57°; C3-C4-S5-C6 56°; C4-S5-C6-C7 -134°; C1-C2-C11-C12 74°,5.01
3,C1-C2-C3-C4 62°; C2-C3-C4-S5 173°; C3-C4-S5-C6 -67°; C4-S5-C6-C7 146°; C1-C2-C11-C12 -64°; C2 on C11 axial; F15 on C14 axial; C16 on C14 equatorial; C18 on C19 equatorial,5.77
4,C1-C2-C3-C4 176°; C2-C3-C4-S5 -173°; C3-C4-S5-C6 67°; C4-S5-C6-C7 -149°; C1-C2-C11-C12 -57°,9.07
5,C1-C2-C3-C4 58°; C2-C3-C4-S5 59°; C3-C4-S5-C6 176°; C4-S5-C6-C7 5°; C1-C2-C11-C12 -60°,10.13

C[C@H](CCc1cc2c(n1P(C)C)[C@H](NO)C2)c1ncco1:

conformer,shape,ΔE (kJ/mol)
1,C1-C2-C3-C4 162°; C2-C3-C4-C5 58°; C3-C4-C5-C6 67°; C8-N9-P10-C11 59°; C8-C13-N14-O15 -164°,0.00
2,C1-C2-C3-C4 -59°; C2-C3-C4-C5 -67°; C3-C4-C5-C6 105°; C8-N9-P10-C11 -55°; C8-C13-N14-O15 -164°,3.75
3,C1-C2-C3-C4 66°; C2-C3-C4-C5 52°; C3-C4-C5-C6 -104°; C8-N9-P10-C11 59°; C8-C13-N14-O15 -34°,11.13
4,C1-C2-C3-C4 170°; C2-C3-C4-C5 -64°; C3-C4-C5-C6 -74°; C8-N9-P10-C11 49°; C8-C13-N14-O15 -35°,11.33
5,C1-C2-C3-C4 62°; C2-C3-C4-C5 175°; C3-C4-C5-C6 102°; C8-N9-P10-C11 50°; C8-C13-N14-O15 -163°,12.02

C[C@H](CCc1cc2c(n1P(C)C)[C@@H](NO)C2)c1ncco1:

conformer,shape,ΔE (kJ/mol)
1,C1-C2-C3-C4 160°; C2-C3-C4-C5 55°; C3-C4-C5-C6 67°; C8-N9-P10-C11 53°; C8-C13-N14-O15 160°,0.00
2,C1-C2-C3-C4 173°; C2-C3-C4-C5 -59°; C3-C4-C5-C6 -73°; C8-N9-P10-C11 45°; C8-C13-N14-O15 35°,8.90
3,C1-C2-C3-C4 72°; C2-C3-C4-C5 63°; C3-C4-C5-C6 67°; C8-N9-P10-C11 45°; C8-C13-N14-O15 163°,9.29
4,C1-C2-C3-C4 -55°; C2-C3-C4-C5 -162°; C3-C4-C5-C6 -102°; C8-N9-P10-C11 54°; C8-C13-N14-O15 164°,9.38
5,C1-C2-C3-C4 171°; C2-C3-C4-C5 68°; C3-C4-C5-C6 -106°; C8-N9-P10-C11 52°; C8-C13-N14-O15 -92°,10.53

C[C@H](CCc1ccccc1)OCN(CN(C)C)c1ncsn1:

conformer,shape,ΔE (kJ/mol)
1,C1-C2-C3-C4 178°; C2-C3-C4-C5 -60°; C3-C4-C5-C6 -53°; C1-C2-O11-C12 -113°; C2-O11-C12-N13 70°,0.00
2,C1-C2-C3-C4 97°; C2-C3-C4-C5 -57°; C3-C4-C5-C6 98°; C1-C2-O11-C12 -139°; C2-O11-C12-N13 -71°,1.63
3,C1-C2-C3-C4 176°; C2-C3-C4-C5 -65°; C3-C4-C5-C6 101°; C1-C2-O11-C12 -83°; C2-O11-C12-N13 -179°,1.92
4,C1-C2-C3-C4 -61°; C2-C3-C4-C5 -173°; C3-C4-C5-C6 98°; C1-C2-O11-C12 -139°; C2-O11-C12-N13 -72°,4.90
5,C1-C2-C3-C4 150°; C2-C3-C4-C5 49°; C3-C4-C5-C6 -116°; C1-C2-O11-C12 -102°; C2-O11-C12-N13 67°,6.84